Enthalpies of homolysis of CS(=O)(=O)C(N)C(=O)OCC(F)(F)F (computed, isolated molecules, 298.15 K, some bonds left out, ±0.03 eV)

| bond | radicals formed | enthalpy of homolysis (eV) |
| --- | --- | --- |
| C-S | C[S](=O)=O + N[CH]C(=O)OCC(F)(F)F | 2.130 |
| C-H | CS(=O)(=O)[C](N)C(=O)OCC(F)(F)F + hydrogen atom, [H] | 3.495 |
| C-C | CS(=O)(=O)[CH]N + O=[C]OCC(F)(F)F | 3.529 |
| C-N | CS(=O)(=O)[CH]C(=O)OCC(F)(F)F + amino radical, [NH2] | 3.776 |
| C-O | CS(=O)(=O)C(N)C([O])=O + [CH2]C(F)(F)F | 3.886 |
| C-C | [CH2]OC(=O)C(N)S(C)(=O)=O + F[C](F)F | 4.160 |
| C-H | CS(=O)(=O)C(N)C(=O)O[CH]C(F)(F)F + hydrogen atom, [H] | 4.349 |
| C-O | CS(=O)(=O)C(N)[C]=O + [O]CC(F)(F)F | 4.355 |
| N-H | CS(=O)(=O)C([NH])C(=O)OCC(F)(F)F + hydrogen atom, [H] | 4.504 |
| C-H | [CH2]S(=O)(=O)C(N)C(=O)OCC(F)(F)F + hydrogen atom, [H] | 4.527 |
| C-F | CS(=O)(=O)C(N)C(=O)OC[C](F)F + fluorine atom, [F] | 5.503 |